Proton affinities, calculated (isolated molecules, 298.15 K, from a machine-learned potential, ±2 kJ/mol):

C=CCOC(=O)c1cccc(S(C)(=O)=O)c1:

| ion formed | atom | proton affinity (kJ/mol) |
| --- | --- | --- |
| C=CCOC(=[OH+])c1cccc(S(C)(=O)=O)c1 | O | 834 |
| C=CCOC(=O)c1cccc(S(C)(=O)=[OH+])c1 | O | 828 |
| C=CC[OH+]C(=O)c1cccc(S(C)(=O)=O)c1 | O | 757 |

CN(C)C1CCN(C(N)=O)C(=O)C1:

| ion formed | atom | proton affinity (kJ/mol) |
| --- | --- | --- |
| C[NH+](C)C1CCN(C(N)=O)C(=O)C1 | N | 941 |
| CN(C)C1CCN(C(N)=O)C(=[OH+])C1 | O | 917 |
| CN(C)C1CCN(C(N)=[OH+])C(=O)C1 | O | 904 |